Calculated positions (Å), relaxed molecules. Atoms in the order of the SMILES, hydrogens last

C1: at (2.995, 1.153, -2.683)
C2: at (2.160, 0.137, -2.492)
C3: at (1.260, -0.026, -1.300)
C4: at (1.271, 1.118, -0.388)
C5: at (1.280, 2.060, 0.365)
C6: at (1.274, 3.197, 1.279)
O7: at (-0.048, -0.272, -1.829)
C8: at (-0.960, -0.813, -0.989)
C9: at (-0.819, -1.080, 0.318)
C10: at (-1.878, -1.686, 1.055)
C11: at (-2.756, -2.200, 1.706)
C12: at (-3.823, -2.821, 2.484)
H13: at (3.627, 1.190, -3.558)
H14: at (3.063, 1.963, -1.972)
H15: at (2.089, -0.670, -3.211)
H16: at (1.567, -0.924, -0.750)
H17: at (2.131, 3.841, 1.098)
H18: at (0.369, 3.786, 1.145)
H19: at (1.312, 2.860, 2.313)
H20: at (-1.880, -1.028, -1.513)
H21: at (0.085, -0.828, 0.852)
H22: at (-3.414, -3.534, 3.199)
H23: at (-4.388, -2.073, 3.038)
H24: at (-4.513, -3.355, 1.834)

Bonds of each atom but hydrogen, with their lengths:
C1: C2 1.329, H13 1.080, H14 1.080
C2: C1 1.329, C3 1.502, H15 1.083
C3: C2 1.502, C4 1.463, O7 1.432, H16 1.097
C4: C3 1.463, C5 1.206
C5: C4 1.206, C6 1.459
C6: C5 1.459, H17 1.087, H18 1.088, H19 1.088
O7: C3 1.432, C8 1.353
C8: O7 1.353, C9 1.341, H20 1.080
C9: C8 1.341, C10 1.425, H21 1.080
C10: C9 1.425, C11 1.208
C11: C10 1.208, C12 1.459
C12: C11 1.459, H22 1.089, H23 1.089, H24 1.088

Double bonds: C1=C2, C8=C9
Triple bonds: C4#C5, C10#C11

SMILES: C=C[C@@H](C#CC)O/C=C/C#CC

---

C1: at (3.088, 1.919, -1.546)
O2: at (2.299, 2.117, -0.389)
C3: at (1.442, 1.116, -0.052)
C4: at (0.679, 1.331, 1.096)
C5: at (-0.218, 0.368, 1.522)
C6: at (-0.376, -0.829, 0.819)
C7: at (-1.377, -1.866, 1.275)
C8: at (-2.685, -1.673, 0.646)
C9: at (-3.749, -1.479, 0.104)
S10: at (-5.277, -1.332, -0.601)
C11: at (0.388, -1.029, -0.321)
C12: at (1.297, -0.069, -0.765)
H13: at (3.733, 1.045, -1.439)
H14: at (3.699, 2.810, -1.647)
H15: at (2.464, 1.804, -2.434)
H16: at (0.809, 2.257, 1.638)
H17: at (-0.807, 0.547, 2.412)
H18: at (-1.008, -2.864, 1.032)
H19: at (-1.485, -1.821, 2.360)
H20: at (-5.068, -0.141, -1.176)
H21: at (0.277, -1.948, -0.883)
H22: at (1.876, -0.262, -1.655)

Bonds of each atom but hydrogen, with their lengths:
C1: O2 1.414, H13 1.091, H14 1.085, H15 1.091
O2: C1 1.414, C3 1.360
C3: O2 1.360, C4 1.395, C12 1.391
C4: C3 1.395, C5 1.383, H16 1.081
C5: C4 1.383, C6 1.397, H17 1.082
C6: C5 1.397, C7 1.512, C11 1.387
C7: C6 1.512, C8 1.464, H18 1.091, H19 1.091
C8: C7 1.464, C9 1.210
C9: C8 1.210, S10 1.689
S10: C9 1.689, H20 1.339
C11: C6 1.387, C12 1.395, H21 1.083
C12: C3 1.391, C11 1.395, H22 1.079

Triple bond: C8#C9
Aromatic bonds: C3:C4, C3:C12, C4:C5, C5:C6, C6:C11, C11:C12

SMILES: COc1ccc(CC#CS)cc1